# Enthalpies of isomers (computed, isolated molecules, 298.15 K)

## C8H17NO (±1.9 kJ/mol)

isomer: relative enthalpy (kJ/mol)
- CC(C)C[C@](N)(O)C1CC1: 133
- CC(C)[C@H](CC=O)CCN: 111
- NC[C@H](O)CC1CCCC1: 77
- CCC(=O)NCC(C)(C)C: 0

## C7H10F3NO (±0.9 kJ/mol)

- FC(F)(F)OC/N=C\C1CCC1: 21
- FC(F)(F)OC/N=C/C1CCC1: 0

## C5H5F3O (±0.8 kJ/mol)

- C/C(C=O)=C/C(F)(F)F: 8
- C/C(C=O)=C\C(F)(F)F: 0

## C5H10N2 (±0.7 kJ/mol)

- CN(C)/C=C\C=N: 24
- CN(C)/C=C/C=N: 0

## C5H8O3S (±0.8 kJ/mol)

- C[S@](=O)[C@@H](C=O)CC=O: 5
- C[S@](=O)[C@H](C=O)CC=O: 0

## C5H8BClO3 (±0.8 kJ/mol)

- O=C1[C@H](B(O)O)CC[C@H]1Cl: 1
- O=C1[C@H](Cl)CC[C@@H]1B(O)O: 0

## C13H15F4N3O2 (±1.3 kJ/mol)

- CC(C)(CC(F)(F)F)OC(=O)[C@]1(N)C[C@H](F)c2cnncc21: 2
- CC(C)(CC(F)(F)F)OC(=O)[C@]1(N)C[C@@H](F)c2cnncc21: 0

## C11H15NO (±2 kJ/mol)

- COC/C=N/CCc1ccccc1: 62
- C/N=C(\Cc1ccc(C)cc1)OC: 0